Computed bonds broken and formed (isolated molecules, 298.15 K, bond dissociation enthalpies in kJ/mol, from a machine-learned potential, ±2 kJ/mol):

N#CC(O)C(=O)OCC=O + ammonia, N -> NCC=O + N#CC(O)C(=O)O; broken C-O in N#CC(O)C(=O)OCC=O 356.3, N-H in ammonia, N 448.6; formed C-N in NCC=O 331.9, O-H in N#CC(O)C(=O)O 477.6; ΔH 804.9 - 809.5 = -4.6 kJ/mol

CSCNS(=O)(=O)c1cccc([N+](=O)[O-])c1 + ammonia, N -> NS(=O)(=O)c1cccc([N+](=O)[O-])c1 + CSCN; broken S-N in CSCNS(=O)(=O)c1cccc([N+](=O)[O-])c1 313.3, N-H in ammonia, N 448.6; formed S-N in NS(=O)(=O)c1cccc([N+](=O)[O-])c1 324.4, N-H in CSCN 420.9; ΔH 761.9 - 745.3 = 16.6 kJ/mol

Cc1ccc([N+](=O)[O-])s1 + chloromethane, CCl -> methane, C + Cc1sc([N+](=O)[O-])cc1Cl; broken H-C in Cc1ccc([N+](=O)[O-])s1 485.1, C-Cl in chloromethane, CCl 349.7; formed H-C in methane, C 438.0, C-Cl in Cc1sc([N+](=O)[O-])cc1Cl 410.4; ΔH 834.8 - 848.4 = -13.6 kJ/mol